Enthalpies of isomers, calculated (isolated molecules, 298.15 K)

C18H16N4S (±0.014 eV)

isomer                                   ΔH relative to the lowest isomer listed (eV)
Cc1ncsc1/C=C(/C#N)c1cccc2cnnc(C(C)C)c12  0.000
Cc1ncsc1/C=C(\C#N)c1cccc2cnnc(C(C)C)c12  0.036

C7H10O2S (±0.009 eV)

isomer                ΔH relative to the lowest isomer listed (eV)
C#CC/C=C/CS(C)(=O)=O  0.000
C#CC/C=C\CS(C)(=O)=O  0.049

C3H8BNO2 (±0.014 eV)

isomer      ΔH relative to the lowest isomer listed (eV)
CC(=O)NCBO  0.000
NBCCC(=O)O  0.031
NC(=O)CBCO  1.772
COC(=O)BCN  2.523

C8H6N2OS2 (±0.02 eV)

isomer                      ΔH relative to the lowest isomer listed (eV)
O=C(Nc1ccns1)c1cccs1        0.000
N#Cc1cnc2c(c1)SC[C@@]2(O)S  0.236
O=C(Cc1cnns1)c1ccsc1        1.150

C11H20NOP (±0.01 eV)

isomer                             ΔH relative to the lowest isomer listed (eV)
C#C[C@@]1(OCC)C[C@]1(N(C)C)P(C)C   0.000
C#C[C@@]1(OCC)C[C@@]1(N(C)C)P(C)C  0.111

C8H15N7OS (±0.03 eV)

isomer                                   ΔH relative to the lowest isomer listed (eV)
CN[C@@]1(NC(=O)Nc2nnsn2)CCCNC1           0.000
N[C@@H]1NC[C@H](C=O)CN1C[C@H](N)c1nnns1  1.599